Computed bond strengths of CS(=O)(=O)c1ccc(Cl)[nH]1 (gas phase, 298.15 K, ±0.5 kcal/mol)

bond	radicals formed	bond dissociation enthalpy (kcal/mol)
C-H	CS(=O)(=O)c1c[c]c(Cl)[nH]1 + [H]	121.0
C-H	CS(=O)(=O)c1[c]cc(Cl)[nH]1 + [H]	120.7
C-H	[CH2]S(=O)(=O)c1ccc(Cl)[nH]1 + [H]	103.5
C-Cl	CS(=O)(=O)c1cc[c][nH]1 + [Cl]	101.0
N-H	CS(=O)(=O)C1=CC=C(Cl)[N]1 + [H]	92.6
C-S	C[S](=O)=O + Clc1cc[c][nH]1	90.4
C-S	[CH3] + O=[S](=O)c1ccc(Cl)[nH]1	72.5